Calculated reaction enthalpies from bond strengths (gas phase, 298.15 K, bond dissociation enthalpies in kJ/mol, ±2 kJ/mol)

OCC1NCCCS1 + ClCl -> Cl + OCC1NCC(Cl)CS1: ΔH -126 kJ/mol
  broken: H-C in OCC1NCCCS1 414, Cl-Cl in ClCl 242
  formed: H-Cl in Cl 431, C-Cl in OCC1NCC(Cl)CS1 351

OCOc1nn[nH]n1 + [H][H] -> c1nn[nH]n1 + OCO: ΔH -46 kJ/mol
  broken: C-O in OCOc1nn[nH]n1 468, H-H in [H][H] 435
  formed: C-H in c1nn[nH]n1 510, O-H in OCO 439